## Geometry and vibrations of SC=C=COc1ccccc1, C9H8OS (computed, gas phase, Å, at the energy minimum)

19
C9H8OS
S -3.085 -1.027 1.739
H -1.293 -2.615 1.706
H -1.540 1.367 -2.065
C 0.254 0.319 -2.613
H 2.753 -0.480 -0.450
C 1.463 -0.198 -2.163
H -2.850 0.266 1.988
C 0.960 0.558 0.053
C -1.404 -1.547 1.853
H 0.959 0.285 3.308
H 2.131 -0.695 -2.853
C -0.374 -0.774 2.071
C 0.612 0.055 2.312
C -0.600 0.959 -1.720
C -0.250 1.085 -0.381
H -0.899 1.586 0.323
H -0.021 0.228 -3.653
O 1.364 0.712 1.369
C 1.820 -0.084 -0.823

Frequencies (harmonic, cm-1): 13, 43, 74, 120, 174, 249, 269, 346, 408, 418, 464, 499, 520, 622, 666, 702, 731, 781, 783, 818, 841, 887, 926, 960, 981, 1002, 1018, 1036, 1044, 1091, 1165, 1171, 1186, 1243, 1317, 1322, 1344, 1425, 1489, 1528, 1642, 1645, 2008, 2708, 3161, 3186, 3193, 3203, 3205, 3209, 3215
Zero-point energy: 371.2 kJ/mol
Entropy at 298.15 K (vibrations below 60 cm^-1 counted as 60): 427.9 J/(mol K)
Rotational constants (GHz): 1.509, 0.632, 0.505